Electron affinities of radicals (calculated, isolated molecules, 298.15 K, ±1.8 kJ/mol):

radical,anion,electron affinity (kJ/mol)
[NH]CC1C=COC1,[NH-]CC1C=COC1,96
[NH]C1C=COC1,[NH-]C1C=COC1,103
O=C(O)[C]1C=COC1,O=C(O)[C-]1C=COC1,132